## Geometry, computed (gas phase, Å, at the energy minimum)

21
C6H11BO2Si
H 1.8071 3.3713 2.5480
H -0.9779 -1.0484 -0.2196
C -0.6678 2.5830 1.6027
H 1.0825 4.4414 0.5406
O -0.4816 -4.5495 -2.2364
C 0.7521 1.0456 0.2951
H 0.4140 -4.5920 -2.5696
O -1.9977 -3.2453 -1.0255
B -0.7459 -3.4010 -1.5395
C 0.9794 -0.0975 -0.3907
C 0.3073 -2.2810 -1.3115
H -2.5591 -3.9959 -1.2287
H 1.9656 -0.2483 -0.8144
C -0.4923 1.4248 0.9327
Si 0.6253 3.9018 1.8377
H 1.3150 -2.3788 -1.7092
C 0.0221 -1.1585 -0.6213
H 1.5755 1.7467 0.3795
H -1.6473 2.7523 2.0373
H 0.0444 4.9994 2.6329
H -1.3206 0.7299 0.8600

Structure: OB(O)/C=C/C=C\C=C/[SiH3]

27
C13H11F3
H 2.2389 1.9303 2.5534
F 0.4267 -6.1522 -0.3296
C 1.0511 4.3532 0.5087
C -0.1153 3.7294 0.0873
C 0.6722 -5.1316 -1.1657
C -0.8514 -0.5032 -0.3665
C 0.4246 1.8045 1.4222
C -1.1316 -1.7887 -0.6624
H 0.1806 -0.2188 -0.1999
H -1.3849 -4.4344 -1.2559
C -0.4364 2.4381 0.5200
H 0.9120 -2.5110 -0.5794
H -2.5257 2.4845 -0.0575
H 0.1634 0.8317 1.8146
C 1.5889 2.4316 1.8503
F 1.8941 -4.6727 -0.8823
C -1.8653 0.5258 -0.3032
C -0.1133 -2.8094 -0.7617
H -0.7845 4.2394 -0.5933
C -1.6790 1.8154 0.0439
H -2.1601 -2.0872 -0.8353
H 2.8157 4.1896 1.7232
F 0.7216 -5.6559 -2.4002
C -0.3796 -4.0855 -1.0630
C 1.9106 3.7032 1.3889
H -2.8609 0.2275 -0.6111
H 1.2878 5.3465 0.1545

Structure: FC(F)(F)/C=C/C=C/C=C\c1ccccc1

33
C13H17O2P
H 2.1444 -3.9901 -0.5300
H 1.3557 -3.4718 -2.0392
C -0.2757 -0.1081 -1.4636
H -0.0775 0.2664 -2.4575
C 0.8509 -1.6216 0.8620
H 0.8430 5.8667 2.1783
H -2.4686 -3.7496 -1.2656
H -1.2053 -3.4160 -2.4700
C -0.5091 5.2983 0.6042
H -0.3222 -1.4173 2.6017
C -1.4789 -4.0372 -1.6189
C -0.7196 0.7082 -0.5073
H 1.8447 -1.5734 0.4302
C 0.6642 -1.3742 2.1571
C 1.2869 -4.1420 -1.1839
C -0.4802 2.9781 -0.0149
H 1.7368 3.5775 2.4595
C -0.2356 -2.0358 -0.0828
C 0.5054 2.7241 0.9322
O -0.0512 -1.4452 -1.3691
H 1.3134 -5.1738 -1.5327
H 1.4927 -1.1381 2.8084
C 0.4720 5.0588 1.5648
H -0.9032 6.2957 0.4704
C -0.9899 4.2637 -0.1828
P -0.2711 -3.8924 -0.2453
H -1.2165 -1.7471 0.3140
O -0.9963 2.0162 -0.8440
H -1.7542 4.4278 -0.9285
H -0.9168 0.4276 0.5166
C 0.9714 3.7740 1.7220
H -1.5249 -5.0804 -1.9303
H 0.9152 1.7309 1.0450

Structure: C=C[C@@H](O/C=C/Oc1ccccc1)P(C)C

30
C12H12F3NO2
C -0.2419 -1.5937 1.6798
F -2.4268 -3.2259 0.6730
H -1.9754 0.6936 -0.2371
H -0.6745 -0.7925 -1.4417
F -3.1195 -1.6765 1.9919
O -0.0652 1.4726 2.1864
O 1.0002 -1.2871 1.0770
H 2.1240 2.2084 1.2970
H 0.5396 1.8832 -3.3056
H 1.2066 -2.7980 -0.3180
H 2.7878 2.8501 -2.9070
H -2.2517 0.5434 1.5152
C -1.2651 -1.1602 0.6208
C 0.5834 1.6365 -0.0684
H -0.9664 -2.4969 -1.0779
C 1.8305 2.1648 0.2595
H 3.6240 3.0213 -0.5543
H -0.3244 -2.6663 1.8821
C -1.5497 0.3552 0.7046
C 0.9288 1.9712 -2.2997
F -3.4781 -1.5268 -0.1290
H -0.3153 -1.0340 2.6083
H 1.6027 -1.1544 -0.8617
C -0.5582 -1.5670 -0.6899
C -2.5757 -1.8990 0.7874
C 2.1870 2.5145 -2.0747
C 0.9102 -1.7472 -0.2684
C -0.3173 1.1703 1.0387
C 2.6480 2.6093 -0.7664
N 0.1323 1.5314 -1.3219

Structure: O=C(C[C@@]1(C(F)(F)F)CCOC1)c1ccccn1

22
C9H8ClNO3
C 0.7878 -1.8850 -1.5884
H -0.8290 3.2438 -0.8953
C 2.0893 -1.7579 -1.1194
O -1.3921 -1.4934 2.0530
H 1.5663 0.3527 1.4679
H -0.5247 1.6346 -1.6009
H -1.2528 -1.2820 -1.2931
C -0.2310 -1.1874 -0.9536
H 0.5928 2.2843 -0.4172
O -2.6561 0.3058 2.4064
H 3.4036 -0.8837 0.3297
O -2.1695 2.3033 0.9463
C -0.4568 2.2442 -0.7021
C 0.0603 -0.3729 0.1316
H 0.5796 -2.5243 -2.4327
N -0.9939 0.3566 0.7782
C -1.6970 -0.3640 1.8035
H -2.7041 1.2112 2.0105
Cl 3.3622 -2.6191 -1.9095
C 2.3867 -0.9567 -0.0248
C -1.2817 1.6550 0.4049
C 1.3602 -0.2652 0.6051

Structure: CC(=O)N(C(=O)O)c1ccc(Cl)cc1